## Isomers (computed, gas phase, 298.15 K)

### C20H25BO2 (±0.04 eV)

| isomer | enthalpy above the lowest of these (eV) |
| --- | --- |
| Cc1cccc(CCCc2cccc3c2C[C@H](B(O)O)CC3)c1 | 0.199 |
| OB(O)c1c(C[C@H]2CC[C@@H]3CCC[C@H]3C2)ccc2ccccc12 | 0.000 |

### C17H26N3O2P (±0.014 eV)

| isomer | enthalpy above the lowest of these (eV) |
| --- | --- |
| C[C@H]1CCc2c([C@@H](N(C(=O)O)C3CCCC3)P(C)C)cnnc21 | 0.017 |
| C[C@H]1CCc2c([C@H](N(C(=O)O)C3CCCC3)P(C)C)cnnc21 | 0.000 |

### C9H13BN2O5S2 (±0.013 eV)

| isomer | enthalpy above the lowest of these (eV) |
| --- | --- |
| COC(=O)[C@]1(Nc2nc(B(O)O)cs2)SCC[C@@H]1O | 0.104 |
| COC(=O)[C@]1(Nc2nc(B(O)O)cs2)SCC[C@H]1O | 0.000 |

### C15H25BrFN3O3 (±0.014 eV)

| isomer | enthalpy above the lowest of these (eV) |
| --- | --- |
| CCC#C[C@]1(Br)O[C@H](N)[C@H]2OCC[C@@H](CN)NC[C@]2(F)[C@@H]1OC | 0.185 |
| CCC#C[C@]1(Br)O[C@H](N)[C@H]2OCC[C@H](CN)NC[C@]2(F)[C@@H]1OC | 0.124 |
| CCC#C[C@]1(Br)O[C@H](N)[C@H]2OCC[C@H](CN)NC[C@@]2(F)[C@H]1OC | 0.104 |
| CCC#C[C@]1(Br)O[C@H](N)[C@H]2OCC[C@H](CN)NC[C@]2(F)[C@H]1OC | 0.000 |

### C15H21NO2S (±0.013 eV)

| isomer | enthalpy above the lowest of these (eV) |
| --- | --- |
| O=S(=O)(c1ccccc1)[C@H]1CC[C@H]2CCCC[C@H]2N1 | 0.132 |
| O=S(=O)(c1ccccc1)[C@H]1CC[C@@H]2CCCC[C@@H]2N1 | 0.111 |
| O=S(=O)(c1ccccc1)[C@H]1CC[C@H]2CCCC[C@@H]2N1 | 0.022 |
| O=S(=O)(c1ccccc1)[C@H]1CC[C@@H]2CCCC[C@H]2N1 | 0.000 |

### C9H18 (±0.008 eV)

| isomer | enthalpy above the lowest of these (eV) |
| --- | --- |
| CC[C@H]1CCC[C@H]1CC | 0.069 |
| CC[C@H]1CCC[C@@H]1CC | 0.000 |